Molecules relaxed and distorted: computed positions (Å); atoms in the order of the SMILES, hydrogens last

**C=CC(C=C)C[C@@H](C=C)[C@@H]1CO1**

Relaxed:
atom  x (Å)   y (Å)   z (Å)
C1    -1.487  2.619   -0.088
C2    -1.760  1.321   0.016
C3    -1.109  0.386   0.995
C4    -2.139  -0.198  1.920
C5    -2.103  -0.099  3.247
C6    -0.384  -0.754  0.263
C7    0.683   -0.305  -0.745
C8    1.796   0.457   -0.085
C9    3.091   0.142   -0.127
C10   1.172   -1.506  -1.503
C11   1.515   -1.431  -2.920
O12   0.273   -2.006  -2.498
H13   -0.755  3.090   0.557
H14   -1.987  3.246   -0.812
H15   -2.500  0.875   -0.643
H16   -0.393  0.951   1.597
H17   -2.948  -0.746  1.446
H18   -2.864  -0.552  3.866
H19   -1.309  0.440   3.748
H20   0.077   -1.408  1.008
H21   -1.126  -1.351  -0.275
H22   0.198   0.358   -1.469
H23   1.497   1.342   0.465
H24   3.457   -0.720  -0.666
H25   3.824   0.750   0.382
H26   1.634   -2.288  -0.908
H27   1.426   -0.479  -3.429
H28   2.220   -2.136  -3.343

6.0 kcal/mol higher:
atom  x (Å)   y (Å)   z (Å)
C1    -1.487  2.619   -0.088
C2    -1.760  1.321   0.016
C3    -1.109  0.386   0.995
C4    -2.139  -0.198  1.920
C5    -2.103  -0.099  3.247
C6    -0.384  -0.754  0.263
C7    0.683   -0.305  -0.745
C8    1.796   0.457   -0.085
C9    3.091   0.142   -0.127
C10   1.172   -1.506  -1.503
C11   1.515   -1.431  -2.920
O12   0.344   -1.966  -2.417
H13   -0.755  3.090   0.557
H14   -1.987  3.246   -0.812
H15   -2.500  0.875   -0.643
H16   -0.393  0.951   1.597
H17   -2.948  -0.746  1.446
H18   -2.864  -0.552  3.866
H19   -1.309  0.440   3.748
H20   0.077   -1.408  1.008
H21   -1.126  -1.351  -0.275
H22   0.198   0.358   -1.469
H23   1.497   1.342   0.465
H24   3.457   -0.720  -0.666
H25   3.824   0.750   0.382
H26   1.634   -2.288  -0.908
H27   1.426   -0.479  -3.429
H28   2.220   -2.136  -3.343

**C=C[C@@H](F)O/C=C/OC(F)(F)F**

Relaxed:
atom  x (Å)   y (Å)   z (Å)
C1    0.501   -0.637  3.575
C2    1.153   -1.024  2.485
C3    0.801   -0.592  1.102
F4    0.766   -1.712  0.286
O5    -0.436  0.029   1.097
C6    -0.796  0.676   -0.046
C7    -0.217  0.559   -1.236
O8    -0.666  1.413   -2.242
C9    -0.946  0.808   -3.414
F10   -1.339  1.736   -4.263
F11   -1.909  -0.102  -3.296
F12   0.119   0.186   -3.925
H13   0.808   -0.980  4.551
H14   -0.350  0.024   3.512
H15   2.007   -1.688  2.540
H16   1.549   0.073   0.662
H17   -1.634  1.339   0.106
H18   0.589   -0.109  -1.495

29.7 kcal/mol higher:
atom  x (Å)   y (Å)   z (Å)
C1    0.440   -0.568  3.380
C2    1.153   -1.024  2.485
C3    0.801   -0.592  1.102
F4    0.766   -1.712  0.286
O5    -0.436  0.029   1.097
C6    -0.796  0.676   -0.046
C7    -0.217  0.559   -1.236
O8    -0.666  1.413   -2.242
C9    -0.946  0.808   -3.414
F10   -1.339  1.736   -4.263
F11   -1.909  -0.102  -3.296
F12   0.119   0.186   -3.925
H13   0.808   -0.980  4.551
H14   -0.350  0.024   3.512
H15   2.007   -1.688  2.540
H16   1.549   0.073   0.662
H17   -1.634  1.339   0.106
H18   0.589   -0.109  -1.495

**CS(=O)(=O)NC(=O)Nc1ccc(N)cc1**

Relaxed:
atom  x (Å)   y (Å)   z (Å)
C1    0.245   3.144   -2.312
S2    0.876   3.529   -0.714
O3    2.020   2.698   -0.497
O4    0.954   4.942   -0.580
N5    -0.290  3.046   0.335
C6    -0.763  1.726   0.577
O7    -1.905  1.579   0.952
N8    0.161   0.766   0.364
C9    -0.016  -0.629  0.501
C10   -1.235  -1.233  0.799
C11   -1.309  -2.617  0.896
C12   -0.189  -3.424  0.706
N13   -0.292  -4.819  0.746
C14   1.026   -2.807  0.407
C15   1.110   -1.428  0.306
H16   1.016   3.419   -3.027
H17   0.046   2.076   -2.360
H18   -0.659  3.722   -2.480
H19   -1.001  3.742   0.510
H20   1.098   1.086   0.164
H21   -2.111  -0.629  0.959
H22   -2.262  -3.076  1.126
H23   0.566   -5.284  0.991
H24   -1.055  -5.154  1.311
H25   1.910   -3.410  0.247
H26   2.061   -0.966  0.074

29.9 kcal/mol higher:
atom  x (Å)   y (Å)   z (Å)
C1    0.245   3.144   -2.312
S2    0.876   3.529   -0.714
O3    2.020   2.698   -0.497
O4    0.954   4.942   -0.580
N5    -0.290  3.046   0.335
C6    -0.763  1.726   0.577
O7    -1.905  1.579   0.952
N8    -0.026  0.702   0.404
C9    -0.016  -0.629  0.501
C10   -1.235  -1.233  0.799
C11   -1.309  -2.617  0.896
C12   -0.189  -3.424  0.706
N13   -0.292  -4.819  0.746
C14   1.026   -2.807  0.407
C15   1.110   -1.428  0.306
H16   1.016   3.419   -3.027
H17   0.046   2.076   -2.360
H18   -0.659  3.722   -2.480
H19   -1.001  3.742   0.510
H20   1.098   1.086   0.164
H21   -2.111  -0.629  0.959
H22   -2.262  -3.076  1.126
H23   0.566   -5.284  0.991
H24   -1.055  -5.154  1.311
H25   1.910   -3.410  0.247
H26   2.061   -0.966  0.074

**O=CCOCOCc1ccc(Cl)cc1**

210.8 kcal/mol higher:
atom  x (Å)   y (Å)   z (Å)
O1    3.003   -1.046  -0.798
C2    2.150   -0.802  0.224
C3    1.894   0.532   0.533
O4    1.260   0.721   1.710
C5    0.494   1.816   1.776
O6    -0.642  2.208   0.794
C7    -1.572  1.277   0.493
C8    -1.396  0.152   0.046
C9    -1.452  -1.192  0.372
C10   -1.153  -2.426  -0.359
C11   -0.805  -2.160  -1.736
Cl12  -0.410  -3.565  -2.702
C13   -0.506  -0.822  -2.292
C14   -0.835  0.161   -1.410
H15   1.658   -1.394  0.776
H16   3.003   1.219   0.638
H17   1.547   1.121   -0.431
H18   -0.128  1.891   2.597
H19   1.249   2.800   1.644
H20   -1.827  1.068   1.710
H21   -2.538  2.032   0.311
H22   -1.481  -1.434  1.323
H23   -0.987  -3.340  -0.095
H24   -0.309  -0.992  -3.358
H25   -0.748  1.196   -1.796

Relaxed:
atom  x (Å)   y (Å)   z (Å)
O1    3.142   -0.988  -0.717
C2    2.292   -0.703  0.087
C3    1.988   0.722   0.477
O4    1.121   0.700   1.594
C5    0.450   1.911   1.796
O6    -0.462  2.221   0.784
C7    -1.557  1.314   0.698
C8    -1.257  0.102   -0.146
C9    -1.363  -1.184  0.371
C10   -1.078  -2.297  -0.413
C11   -0.674  -2.109  -1.727
Cl12  -0.304  -3.484  -2.710
C13   -0.564  -0.833  -2.268
C14   -0.863  0.265   -1.474
H15   1.668   -1.467  0.580
H16   2.921   1.243   0.708
H17   1.517   1.210   -0.379
H18   -0.059  1.798   2.755
H19   1.150   2.749   1.821
H20   -1.865  1.006   1.702
H21   -2.368  1.888   0.251
H22   -1.655  -1.324  1.404
H23   -1.155  -3.296  -0.011
H24   -0.249  -0.709  -3.294
H25   -0.779  1.262   -1.886